Computed vibrations of CCO[C@]1(C#CN)CNO[C@@H]1C#N, C8H11N3O2 (gas phase, harmonic):

Harmonic vibrations (cm^-1): 19, 57, 69, 84, 112, 154, 156, 175, 211, 258, 290, 333, 344, 367, 374, 404, 458, 468, 542, 581, 623, 643, 702, 822, 845, 872, 901, 929, 952, 985, 1019, 1055, 1067, 1104, 1116, 1167, 1180, 1197, 1206, 1244, 1292, 1309, 1315, 1344, 1371, 1402, 1434, 1471, 1484, 1493, 1508, 1533, 1650, 2287, 2325, 3024, 3050, 3069, 3095, 3122, 3131, 3141, 3163, 3407, 3559, 3653
Zero-point energy: 119.7 kcal/mol
Entropy at 298.15 K (vibrations below 60 cm^-1 counted as 60): 488.5 J/(mol K)
Rotational constants (GHz): 0.921, 0.672, 0.491